Electron affinities of radicals, calculated (gas phase, 298.15 K, from a machine-learned potential, ±2 kJ/mol)

radical,anion,electron affinity (kJ/mol)
O=C(O)CC1[CH]C(=O)OC1,O=C(O)CC1[CH-]C(=O)OC1,196.4
[CH2]C(=O)CCC(=O)OC(C=C)C(C)C,C=CC(OC(=O)CCC([CH2-])=O)C(C)C,199.0
C=CC(OC(=O)C[CH]C(C)=O)C(C)C,C=CC(OC(=O)C[CH-]C(C)=O)C(C)C,205.1
C=CC(OC(=O)[CH]CC(C)=O)C(C)C,C=CC(OC(=O)[CH-]CC(C)=O)C(C)C,211.9
O=C(O)[CH]C1COC(=O)C1,O=C(O)[CH-]C1COC(=O)C1,226.3
[S]c1cccnc1Cc1ccccc1,[S-]c1cccnc1Cc1ccccc1,264.2
[O]C(=O)CC1COC(=O)C1,O=C([O-])CC1COC(=O)C1,379.6